## Conformers (calculated, isolated molecules, atoms numbered as in the SMILES, hydrogens last, machine-learned potential, ±0.1 kcal/mol)

### NC(=O)[C@@H]1CC[C@@H]([SiH3])CC1

conformer: shape | ΔE (kcal/mol)
- 1: H11-N1-C2-O3 0°; N1-C2-C4-C5 -121°; C2 on C4 equatorial; Si8 on C7 equatorial | 0.00
- 2: H11-N1-C2-O3 -2°; N1-C2-C4-C5 62°; C2 on C4 equatorial; Si8 on C7 equatorial | 1.43
- 3: H11-N1-C2-O3 174°; N1-C2-C4-C5 -142° | 5.74
- 4: H11-N1-C2-O3 -172°; N1-C2-C4-C5 -170° | 6.01
- 5: H11-N1-C2-O3 1°; N1-C2-C4-C5 -163° | 6.05

### NC(=O)[C@@H]1CC[C@@H](c2ccc(Cl)cc2)CC1

- 1: H17-N1-C2-O3 -180°; N1-C2-C4-C5 -119°; C6-C7-C8-C9 -120°; C2 on C4 equatorial; C8 on C7 equatorial | 0.00
- 2: H17-N1-C2-O3 179°; N1-C2-C4-C5 63°; C6-C7-C8-C9 -118°; C2 on C4 equatorial; C8 on C7 equatorial | 1.51
- 3: H17-N1-C2-O3 -172°; N1-C2-C4-C5 -167°; C6-C7-C8-C9 -123° | 6.05
- 4: H17-N1-C2-O3 -179°; N1-C2-C4-C5 -165°; C6-C7-C8-C9 -129° | 6.74
- 5: H17-N1-C2-O3 -3°; N1-C2-C4-C5 -169°; C6-C7-C8-C9 -107° | 7.11

### NC(=O)[C@@H]1CC[C@H](c2ccc([N+](=O)[O-])cc2)CC1

- 1: H19-N1-C2-O3 169°; N1-C2-C4-C5 -63°; C6-C7-C8-C9 115°; C10-C11-N12-O13 1°; C2 on C4 axial; C8 on C7 equatorial | 0.00
- 2: H19-N1-C2-O3 0°; N1-C2-C4-C5 -143°; C6-C7-C8-C9 -80°; C10-C11-N12-O13 179° | 4.72
- 3: H19-N1-C2-O3 -4°; N1-C2-C4-C5 -102°; C6-C7-C8-C9 -61°; C10-C11-N12-O13 -178° | 5.34